Bonds broken and formed (calculated, isolated molecules, 298.15 K, bond dissociation enthalpies in kcal/mol, ±0.5 kcal/mol)

NCOC(=O)C(O)S + CCl → C + NCOC(=O)C(O)(S)Cl
Broken: H-C in NCOC(=O)C(O)S 81.8, C-Cl in CCl 83.6
Formed: H-C in C 104.7, C-Cl in NCOC(=O)C(O)(S)Cl 63.8
ΔH = 165.4 - 168.5 = -3.1 kcal/mol